**Vibrations (calculated, gas phase, harmonic)**

**C#C[C@@H]1C(=O)NC(=O)[C@H]1c1ccccc1, C12H9NO2**

Vibrational wavenumbers, cm⁻¹: 21, 31, 72, 116, 130, 136, 209, 262, 282, 369, 408, 427, 435, 488, 514, 589, 626, 632, 638, 660, 664, 666, 680, 708, 738, 768, 855, 867, 902, 923, 963, 987, 1008, 1020, 1027, 1052, 1092, 1104, 1175, 1186, 1205, 1208, 1220, 1260, 1312, 1334, 1346, 1360, 1377, 1380, 1490, 1536, 1634, 1656, 1810, 1851, 2186, 3038, 3059, 3176, 3177, 3190, 3200, 3210, 3462, 3620
Zero-point energy: 477 kJ/mol
Entropy at 298.15 K (vibrations below 60 cm^-1 counted as 60): 466.6 J/(mol K)
Rotational constants (GHz): 0.999, 0.455, 0.355

**C#CC[C@@H]1C(=O)NC(=O)[C@H]1C, C8H9NO2**

Vibrational wavenumbers, cm⁻¹: 32, 67, 112, 136, 210, 223, 250, 265, 330, 357, 427, 528, 588, 594, 633, 650, 657, 666, 701, 746, 828, 846, 875, 948, 1006, 1067, 1080, 1115, 1163, 1201, 1242, 1255, 1303, 1339, 1352, 1365, 1377, 1393, 1418, 1476, 1503, 1509, 1802, 1845, 2178, 3042, 3044, 3051, 3059, 3104, 3118, 3139, 3461, 3624
Zero-point energy: 415 kJ/mol
Entropy at 298.15 K (vibrations below 60 cm^-1 counted as 60): 423.5 J/(mol K)
Rotational constants (GHz): 1.455, 0.953, 0.803

**C#CC[C@@H]1C(=O)NC(=O)[C@@H]1C(C)C, C10H13NO2**

Vibrational wavenumbers, cm⁻¹: 52, 67, 101, 121, 148, 182, 200, 234, 240, 277, 302, 340, 351, 376, 433, 456, 496, 601, 607, 640, 650, 652, 659, 731, 744, 808, 872, 901, 934, 944, 959, 979, 985, 1061, 1111, 1144, 1160, 1185, 1215, 1237, 1250, 1282, 1314, 1338, 1356, 1371, 1374, 1382, 1396, 1414, 1431, 1486, 1497, 1503, 1516, 1520, 1796, 1838, 2178, 3031, 3037, 3038, 3051, 3066, 3094, 3102, 3109, 3113, 3116, 3126, 3462, 3623
Zero-point energy: 564 kJ/mol
Entropy at 298.15 K (vibrations below 60 cm^-1 counted as 60): 468.0 J/(mol K)
Rotational constants (GHz): 0.954, 0.757, 0.524

**C#CC[C@@H]1C(=O)NC(=O)[C@H]1C(C)C, C10H13NO2**

Vibrational wavenumbers, cm⁻¹: 24, 65, 82, 100, 138, 154, 190, 230, 239, 263, 301, 314, 334, 386, 431, 498, 552, 590, 609, 630, 650, 662, 667, 692, 762, 830, 855, 899, 920, 936, 977, 982, 1014, 1036, 1092, 1127, 1178, 1205, 1218, 1228, 1245, 1278, 1327, 1340, 1357, 1365, 1374, 1377, 1404, 1411, 1428, 1477, 1493, 1504, 1515, 1517, 1798, 1841, 2178, 3027, 3033, 3048, 3055, 3057, 3074, 3098, 3104, 3107, 3115, 3118, 3461, 3622
Zero-point energy: 563 kJ/mol
Entropy at 298.15 K (vibrations below 60 cm^-1 counted as 60): 474.1 J/(mol K)
Rotational constants (GHz): 0.993, 0.690, 0.587

**C#CC[C@@H]1C(=O)NC(=O)[C@H]1C(F)(F)F, C8H6F3NO2**

Vibrational wavenumbers, cm⁻¹: 25, 60, 64, 99, 135, 137, 175, 230, 306, 316, 334, 342, 424, 496, 540, 555, 596, 617, 637, 648, 654, 667, 673, 737, 761, 833, 882, 934, 949, 996, 1056, 1122, 1159, 1206, 1213, 1240, 1250, 1290, 1313, 1328, 1355, 1378, 1385, 1414, 1479, 1813, 1856, 2178, 3064, 3077, 3086, 3113, 3460, 3623
Zero-point energy: 355 kJ/mol
Entropy at 298.15 K (vibrations below 60 cm^-1 counted as 60): 469.3 J/(mol K)
Rotational constants (GHz): 0.947, 0.576, 0.502

**C#CC[C@@H]1C(=O)NC(=O)[C@@H]1C(N)=O, C8H8N2O3**

Vibrational wavenumbers, cm⁻¹: 57, 67, 76, 110, 155, 203, 237, 258, 326, 353, 383, 394, 435, 458, 547, 589, 613, 638, 644, 649, 664, 676, 716, 736, 792, 813, 894, 911, 982, 992, 1029, 1117, 1149, 1202, 1216, 1238, 1270, 1298, 1335, 1361, 1377, 1385, 1400, 1476, 1626, 1758, 1795, 1842, 2175, 3037, 3071, 3121, 3134, 3460, 3546, 3620, 3710
Zero-point energy: 413 kJ/mol
Entropy at 298.15 K (vibrations below 60 cm^-1 counted as 60): 450.4 J/(mol K)
Rotational constants (GHz): 1.124, 0.778, 0.663